Computed reaction thermochemistry (isolated molecules, 298.15 K, machine-learned potential, ±0.03 eV)

reaction: type | reaction enthalpy (eV) | ΔG (eV)
- C#Cc1cccc(NC(C)=O)c1C(C)=O + O (water) → C#Cc1cccc(NC(C)=O)c1C(C)(O)O: hydration of the carbonyl group | -0.036 | 0.478
- C#Cc1cccc(NC(C)=O)c1C(C)=O + ClCl (chlorine) → C#Cc1cccc(NC(C)=O)c1C(=O)CCl + Cl (hydrogen chloride): chlorination of a saturated carbon | -1.018 | -0.989
- C#Cc1cccc(NC(C)=O)c1C(C)=O + O[N+](=O)[O-] (nitric acid) → C#Cc1cc([N+](=O)[O-])cc(NC(C)=O)c1C(C)=O + O (water): nitration of the aromatic ring with nitric acid | -1.209 | -1.153
- C#Cc1cccc(NC(C)=O)c1C(C)=O + ClCl (chlorine) → C#Cc1c(Cl)ccc(NC(C)=O)c1C(C)=O + Cl (hydrogen chloride): chlorination of the aromatic ring | -1.184 | -1.168
- O=CC(O)(O)C[SiH3] + CN (methylamine) → CN=CC(O)(O)C[SiH3] + O (water): imine formation with methylamine | -0.313 | -0.251
- O=CC(O)(O)C[SiH3] + C (methane) → CC(O)(O)C=O + C[SiH3]: exchange of groups with methane | 0.001 | -0.047
- O=CC(O)(O)C[SiH3] → O=CC(O)=C[SiH3] + O (water): loss of water | 0.343 | -0.149
- O=CC(O)(O)C[SiH3] + C (methane) → C=O (formaldehyde) + CC(O)(O)C[SiH3]: exchange of groups with methane | 0.314 | 0.288
- CCCc1cccc(C)c1 + O[N+](=O)[O-] (nitric acid) → CCCc1cc(C)cc([N+](=O)[O-])c1 + O (water): nitration of the aromatic ring with nitric acid | -1.364 | -1.301
- CCCc1cccc(C)c1 + ClCl (chlorine) → CCCc1cc(C)ccc1Cl + Cl (hydrogen chloride): chlorination of the aromatic ring | -1.308 | -1.276
- CCCc1cccc(C)c1 + ClCl (chlorine) → CCCc1cccc(CCl)c1 + Cl (hydrogen chloride): chlorination of a saturated carbon | -1.192 | -1.132
- CCCc1cccc(C)c1 + C (methane) → CC (ethane) + CCc1cccc(C)c1: exchange of groups with methane | 0.128 | 0.093
- CC(=O)Nc1ccccc1C(N)=O + C (methane) → CC (ethane) + NC(=O)c1ccccc1NC=O: exchange of groups with methane | 0.386 | 0.382
- CC(=O)Nc1ccccc1C(N)=O + O[N+](=O)[O-] (nitric acid) → CC(=O)Nc1cccc([N+](=O)[O-])c1C(N)=O + O (water): nitration of the aromatic ring with nitric acid | -1.025 | -0.966
- CC(=O)Nc1ccccc1C(N)=O + ClCl (chlorine) → CC(=O)Nc1cc(Cl)ccc1C(N)=O + Cl (hydrogen chloride): chlorination of the aromatic ring | -1.266 | -1.244
- CC(=O)Nc1ccccc1C(N)=O + O (water) → CC(=O)O (acetic acid) + NC(=O)c1ccccc1N: hydrolysis of the C(=O)-N bond | 0.075 | 0.014